Reaction enthalpies from bond strengths (calculated, gas phase, 298.15 K, bond dissociation enthalpies in kJ/mol, ±2 kJ/mol):

CC(=O)C(O)C(C)(C)C + C → CC(O)C(C)(C)C + CC=O
Broken: C-C in CC(=O)C(O)C(C)(C)C 335, C-H in C 438
Formed: C-C in CC(O)C(C)(C)C 360, C-H in CC=O 373
ΔH = 773 - 733 = 40 kJ/mol